Computed bond dissociation enthalpy by substituent (isolated molecules, 298.15 K, machine-learned potential, ±0.6 kcal/mol)

substituent: molecule | product | bond dissociation enthalpy (kcal/mol)
bromo: BrC1CN(C2CC2)CCO1 | BrC1CN(C2CC2)[CH]CO1 + [H] | 90.9
benzyl: c1ccc(CC2CN(C3CC3)CCO2)cc1 | [CH]1COC(Cc2ccccc2)CN1C1CC1 + [H] | 93.0
isopropyl: CC(C)C1CN(C2CC2)CCO1 | CC(C)C1CN(C2CC2)[CH]CO1 + [H] | 93.0
methoxy: COC1CN(C2CC2)CCO1 | COC1CN(C2CC2)[CH]CO1 + [H] | 93.3
cyano: N#CC1CN(C2CC2)CCO1 | N#CC1CN(C2CC2)[CH]CO1 + [H] | 93.3
chloro: ClC1CN(C2CC2)CCO1 | ClC1CN(C2CC2)[CH]CO1 + [H] | 93.4
carbamoyl: NC(=O)C1CN(C2CC2)CCO1 | NC(=O)C1CN(C2CC2)[CH]CO1 + [H] | 93.4
acetyl: CC(=O)C1CN(C2CC2)CCO1 | CC(=O)C1CN(C2CC2)[CH]CO1 + [H] | 93.5
methylthio: CSC1CN(C2CC2)CCO1 | CSC1CN(C2CC2)[CH]CO1 + [H] | 93.5
amino: NC1CN(C2CC2)CCO1 | NC1CN(C2CC2)[CH]CO1 + [H] | 93.5
fluoro: FC1CN(C2CC2)CCO1 | FC1CN(C2CC2)[CH]CO1 + [H] | 93.5
tert-butyl: CC(C)(C)C1CN(C2CC2)CCO1 | CC(C)(C)C1CN(C2CC2)[CH]CO1 + [H] | 93.5
phenyl: c1ccc(C2CN(C3CC3)CCO2)cc1 | [CH]1COC(c2ccccc2)CN1C1CC1 + [H] | 93.5
methyl: CC1CN(C2CC2)CCO1 | CC1CN(C2CC2)[CH]CO1 + [H] | 93.5
dimethylamino: CN(C)C1CN(C2CC2)CCO1 | CN(C)C1CN(C2CC2)[CH]CO1 + [H] | 93.6
acetoxy: CC(=O)OC1CN(C2CC2)CCO1 | CC(=O)OC1CN(C2CC2)[CH]CO1 + [H] | 93.6
cyclopropyl: C1CN(C2CC2)CC(C2CC2)O1 | [CH]1COC(C2CC2)CN1C1CC1 + [H] | 93.6
vinyl: C=CC1CN(C2CC2)CCO1 | C=CC1CN(C2CC2)[CH]CO1 + [H] | 93.6
H: C1CN(C2CC2)CCO1 | [CH]1COCCN1C1CC1 + [H] | 93.6
ethynyl: C#CC1CN(C2CC2)CCO1 | C#CC1CN(C2CC2)[CH]CO1 + [H] | 93.8
methylsulfonyl: CS(=O)(=O)C1CN(C2CC2)CCO1 | CS(=O)(=O)C1CN(C2CC2)[CH]CO1 + [H] | 93.9
trifluoromethyl: FC(F)(F)C1CN(C2CC2)CCO1 | FC(F)(F)C1CN(C2CC2)[CH]CO1 + [H] | 94.0
ethyl: CCC1CN(C2CC2)CCO1 | CCC1CN(C2CC2)[CH]CO1 + [H] | 94.1
methoxycarbonyl: COC(=O)C1CN(C2CC2)CCO1 | COC(=O)C1CN(C2CC2)[CH]CO1 + [H] | 94.1
aminomethyl: NCC1CN(C2CC2)CCO1 | NCC1CN(C2CC2)[CH]CO1 + [H] | 94.3
mercapto: SC1CN(C2CC2)CCO1 | SC1CN(C2CC2)[CH]CO1 + [H] | 94.3
nitro: O=[N+]([O-])C1CN(C2CC2)CCO1 | O=[N+]([O-])C1CN(C2CC2)[CH]CO1 + [H] | 94.3
acetamido: CC(=O)NC1CN(C2CC2)CCO1 | CC(=O)NC1CN(C2CC2)[CH]CO1 + [H] | 94.5
hydroxy: OC1CN(C2CC2)CCO1 | OC1CN(C2CC2)[CH]CO1 + [H] | 94.6
hydroxymethyl: OCC1CN(C2CC2)CCO1 | OCC1CN(C2CC2)[CH]CO1 + [H] | 95.3
carboxy: O=C(O)C1CN(C2CC2)CCO1 | O=C(O)C1CN(C2CC2)[CH]CO1 + [H] | 95.8
formyl: O=CC1CN(C2CC2)CCO1 | O=CC1CN(C2CC2)[CH]CO1 + [H] | 96.2